# Computed vibrations (gas phase, harmonic)

## C/C=C\C=O, C4H6O

Vibrational wavenumbers, cm⁻¹: 116, 153, 238, 343, 441, 615, 732, 933, 1006, 1020, 1026, 1070, 1174, 1259, 1383, 1427, 1456, 1492, 1496, 1686, 1741, 2968, 3046, 3102, 3146, 3163, 3190
Zero-point energy: 236 kJ/mol
Entropy at 298.15 K (vibrations below 60 cm^-1 counted as 60): 314.4 J/(mol K)
Rotational constants (GHz): 16.479, 2.733, 2.378

## C/C=C/CC, C5H10

Vibrational wavenumbers, cm⁻¹: 91, 172, 208, 210, 305, 409, 490, 764, 806, 889, 961, 991, 1039, 1068, 1094, 1112, 1188, 1280, 1321, 1337, 1373, 1412, 1419, 1490, 1490, 1502, 1506, 1514, 1729, 3028, 3031, 3037, 3073, 3092, 3112, 3115, 3119, 3122, 3137
Zero-point energy: 359 kJ/mol
Entropy at 298.15 K (vibrations below 60 cm^-1 counted as 60): 330.6 J/(mol K)
Rotational constants (GHz): 17.121, 2.115, 2.058

## C/C=C/CCO, C5H10O

Vibrational wavenumbers, cm⁻¹: 74, 128, 183, 209, 275, 339, 386, 471, 511, 776, 865, 910, 941, 999, 1021, 1070, 1091, 1108, 1162, 1215, 1236, 1322, 1336, 1371, 1379, 1420, 1434, 1480, 1490, 1502, 1522, 1724, 3003, 3034, 3036, 3090, 3096, 3105, 3118, 3124, 3141, 3804
Zero-point energy: 374 kJ/mol
Entropy at 298.15 K (vibrations below 60 cm^-1 counted as 60): 352.8 J/(mol K)
Rotational constants (GHz): 7.421, 1.757, 1.549

## C/C=C/OO, C3H6O2

Vibrational wavenumbers, cm⁻¹: 142, 162, 208, 238, 322, 376, 672, 799, 859, 942, 947, 1067, 1119, 1150, 1304, 1330, 1386, 1426, 1491, 1509, 1732, 3035, 3096, 3117, 3196, 3213, 3775
Zero-point energy: 231 kJ/mol
Entropy at 298.15 K (vibrations below 60 cm^-1 counted as 60): 323.0 J/(mol K)
Rotational constants (GHz): 16.055, 2.704, 2.365

## C/C=C\OO, C3H6O2

Vibrational wavenumbers, cm⁻¹: 75, 141, 197, 232, 352, 487, 637, 756, 879, 934, 952, 1032, 1067, 1159, 1263, 1378, 1393, 1433, 1496, 1501, 1712, 3041, 3101, 3140, 3184, 3213, 3790
Zero-point energy: 231 kJ/mol
Entropy at 298.15 K (vibrations below 60 cm^-1 counted as 60): 328.1 J/(mol K)
Rotational constants (GHz): 15.013, 2.786, 2.483

## C/C=C/OS(=O)(=O)O, C3H6O4S

Vibrational wavenumbers, cm⁻¹: 44, 70, 137, 207, 258, 300, 325, 359, 429, 456, 544, 576, 603, 808, 852, 898, 942, 955, 1070, 1110, 1149, 1178, 1244, 1305, 1341, 1426, 1487, 1490, 1503, 1734, 3042, 3108, 3128, 3182, 3220, 3788
Zero-point energy: 265 kJ/mol
Entropy at 298.15 K (vibrations below 60 cm^-1 counted as 60): 388.3 J/(mol K)
Rotational constants (GHz): 4.475, 0.922, 0.909